# Acidities, computed (gas phase, 298.15 K, ±2 kJ/mol)

## O=C(O)c1cccc2ccc(O)cc12

| ion formed | atom | deprotonation enthalpy (kJ/mol) |
| --- | --- | --- |
| O=C([O-])c1cccc2ccc(O)cc12 | O | 1409 |
| O=C(O)c1cccc2ccc([O-])cc12 | O | 1412 |

## CCN1CCOC(CO)C1

| ion formed | atom | deprotonation enthalpy (kJ/mol) |
| --- | --- | --- |
| CCN1CCOC(C[O-])C1 | O | 1562 |

## CSC1CCN(S)C1

| ion formed | atom | deprotonation enthalpy (kJ/mol) |
| --- | --- | --- |
| CSC1CCN([S-])C1 | S | 1460 |

## CSc1cccnc1S

| ion formed | atom | deprotonation enthalpy (kJ/mol) |
| --- | --- | --- |
| CSc1cccnc1[S-] | S | 1411 |

## CS(=O)CCCF

| ion formed | atom | deprotonation enthalpy (kJ/mol) |
| --- | --- | --- |
| CS(=O)[CH-]CCF | C | 1551 |
| [CH2-]S(=O)CCCF | C | 1551 |